Computed bonds broken and formed (isolated molecules, 298.15 K, bond dissociation enthalpies in kcal/mol, ±0.5 kcal/mol)

C=C(C)CC(=C)O + CCl (chloromethane) -> C (methane) + C=C(C)C(Cl)C(=C)O
Broken: H-C in C=C(C)CC(=C)O 83.0, C-Cl in CCl (chloromethane) 83.6
Formed: H-C in C (methane) 104.7, C-Cl in C=C(C)C(Cl)C(=C)O 65.3
ΔH = 166.6 - 170.0 = -3.4 kcal/mol

C=C=CCC1CO1 + [H][H] (hydrogen) -> C=C=C (allene) + CC1CO1 (methyloxirane)
Broken: C-C in C=C=CCC1CO1 77.3, H-H in [H][H] (hydrogen) 104.1
Formed: C-H in C=C=C (allene) 90.6, C-H in CC1CO1 (methyloxirane) 99.7
ΔH = 181.4 - 190.3 = -8.9 kcal/mol